Proton affinities of CC(C)C1CCN(Cl)C(=O)C1, calculated (isolated molecules, 298.15 K, ±2 kJ/mol):

ion formed: atom; proton affinity (kJ/mol)
CC(C)C1CCN(Cl)C(=[OH+])C1: O; 900